## Computed reaction enthalpies from bond strengths (gas phase, 298.15 K, bond dissociation enthalpies in kJ/mol, ±3 kJ/mol)

CC(=O)OC1CC(c2ccccc2)CCC1=O + N (ammonia) -> CC(=O)OC1CC(N)CCC1=O + c1ccccc1 (benzene): ΔH 41.4 kJ/mol
  broken: C-C in CC(=O)OC1CC(c2ccccc2)CCC1=O 426.3, N-H in N (ammonia) 448.6
  formed: C-N in CC(=O)OC1CC(N)CCC1=O 362.5, C-H in c1ccccc1 (benzene) 471.0